**Geometry, calculated (gas phase, Å, at the energy minimum)**

NN[C@]1(Cc2nnn[nH]2)C[C@@H]1Cl, C5H9ClN6:

21
NN[C@]1(Cc2nnn[nH]2)C[C@@H]1Cl C5H9ClN6
C 1.0645 0.5141 1.2528
H 0.3272 1.0137 1.8628
N -2.7099 1.2420 0.2673
C 0.8209 0.3813 -0.2312
H 1.7275 2.3676 0.2205
H 2.2563 -0.9453 -0.6980
H 0.6218 -2.5731 -1.4423
H -0.4371 2.0874 -0.5889
N 0.5037 -1.9427 -0.6609
H 2.9192 0.9870 0.1594
C -0.4475 1.0154 -0.7765
H -1.4322 -1.5715 -0.2123
N 1.2898 -0.7749 -0.9476
H 0.8537 -2.4022 0.1750
N -3.2452 -0.8563 0.5602
N -3.6448 0.3612 0.7165
C -1.7140 0.5071 -0.1820
N -2.0332 -0.7791 -0.0093
H -0.4524 0.8729 -1.8577
C 1.8927 1.3025 0.2822
Cl 1.8390 -0.8070 2.1100

Rotational constants (GHz): 1.376, 0.533, 0.526

NN[C@]1(Cl)C[C@H](F)C[C@H]1C(=O)O, C6H10ClFN2O2:

22
NN[C@]1(Cl)C[C@H](F)C[C@H]1C(=O)O C6H10ClFN2O2
O 1.3504 -2.6927 0.7685
H 0.9142 2.7985 -2.2634
H -0.5513 -1.2890 2.3854
C 1.5492 -1.4816 0.2288
C -0.7327 -0.9624 1.3654
H -2.6909 0.0247 1.4366
Cl -0.6065 -0.9368 -1.8021
H 1.0392 0.2544 1.2839
N 0.8994 1.2149 -1.0830
C -0.0415 0.3372 -0.5258
C -1.3074 0.9998 0.0228
C 0.5194 -0.4699 0.6493
H 2.0647 -3.2567 0.4434
H -2.1174 0.9700 -0.6969
H 1.7355 0.7019 -1.3447
N 0.3407 1.9762 -2.1454
C -1.6358 0.2590 1.3227
H -1.1843 -1.7806 0.8069
H -1.0880 2.0407 0.2508
F -1.2965 1.0861 2.3996
O 2.4797 -1.2322 -0.4963
H 0.3599 1.4387 -3.0066

Rotational constants (GHz): 0.892, 0.807, 0.572

NN[C@]1(Cl)C[C@@H](F)C[C@@H]1C(=O)O, C6H10ClFN2O2:

22
NN[C@]1(Cl)C[C@@H](F)C[C@@H]1C(=O)O C6H10ClFN2O2
H 0.4992 -1.4942 -2.0871
C -0.5775 0.6216 0.2886
H 2.4778 -0.5511 -0.4587
N -1.2202 -0.5805 -2.4595
C 1.6312 0.3811 1.3142
N -0.2033 -0.9923 -1.5630
H 1.2797 -1.5416 0.4017
H -0.0828 1.3362 2.2935
F 2.7576 1.1926 1.2346
H -2.0761 -0.4941 -1.9287
H 0.6578 2.2466 0.9697
C 1.5398 -0.5307 0.0893
C 0.3703 1.2542 1.3094
H 1.7316 -0.1965 2.2288
H -1.2589 1.3312 -0.1725
O -2.5862 -0.6474 0.3540
H -3.0020 -1.4022 0.7914
O -0.9836 -1.1934 1.8221
C -1.3710 -0.5007 0.9183
Cl 1.0186 1.4284 -1.7527
C 0.3834 0.0031 -0.7467
H -0.9855 0.3299 -2.8470

Rotational constants (GHz): 1.025, 0.813, 0.546

NN[C@]1(Cl)CCNC[C@]1(F)Sc1cnc(O)[nH]1, C8H13ClFN5OS:

30
NN[C@]1(Cl)CCNC[C@]1(F)Sc1cnc(O)[nH]1 C8H13ClFN5OS
N 0.3677 2.2749 -0.5480
H 0.4767 2.0877 -1.5366
H -0.5536 1.4164 1.1100
F 0.7653 -0.4189 -1.2724
C 2.5451 1.2415 0.0867
H -4.2891 -2.0186 -3.4833
C 0.4758 -0.1354 0.0648
N -1.8057 -1.9309 -1.6429
H 3.4845 1.4225 0.6128
H 1.7764 -1.4913 2.7970
H -3.5873 -0.8733 0.8496
H 1.5084 2.8601 1.0754
C -1.8417 -1.5104 -0.3144
C -3.0679 -1.8405 -2.0994
C 1.8266 0.0845 0.7780
N 1.6734 0.4050 2.1588
C -0.3306 1.1674 0.0731
N -3.9219 -1.4288 -1.2007
H -1.2687 0.9898 -0.4490
C 1.6713 2.4983 0.0598
S -0.4605 -1.5491 0.7287
H 2.7907 0.9343 -0.9277
H 2.5156 0.8512 2.4922
H 0.3404 -0.7433 3.0695
H 2.1845 3.2849 -0.4916
O -3.3431 -2.1548 -3.3696
Cl 2.8642 -1.4189 0.5388
N 1.3420 -0.6170 3.0809
H -0.9829 -2.1714 -2.1666
C -3.1553 -1.2157 -0.0740

Rotational constants (GHz): 0.713, 0.248, 0.232

NN[C@]1(Cl)CCNC[C@@]1(F)Sc1cnc(O)[nH]1, C8H13ClFN5OS:

30
NN[C@]1(Cl)CCNC[C@@]1(F)Sc1cnc(O)[nH]1 C8H13ClFN5OS
C -3.1454 -1.6435 0.6331
H -4.0632 -3.7137 -2.2663
H 2.6902 0.3603 2.2318
N 0.7030 2.2962 -0.8870
H 2.0066 -1.7168 0.3014
H -3.3032 -1.6475 1.6972
H -0.2870 2.4919 -0.9326
H 0.3041 -0.3703 2.2549
O -3.5453 -2.9423 -2.5177
N 1.8676 -1.2142 1.1691
H -2.0949 -0.7493 -2.2127
C 1.0172 1.4511 0.2016
N -2.5632 -1.1470 -1.4187
N 1.4120 3.5163 -0.9840
H 3.1157 1.8673 0.3363
F 0.2518 -0.3920 -1.0246
C 0.0845 0.2250 0.2157
S -1.6613 0.7460 0.3764
Cl 0.7384 2.3295 1.8273
H 2.6607 0.6033 -0.8142
H -0.1724 -1.6646 1.1535
C 2.7684 -0.0710 1.2333
C -3.2888 -2.2786 -1.3855
H 1.5745 3.8996 -0.0563
H 2.3046 3.3325 -1.4185
C 2.4731 1.0002 0.1860
C -2.4428 -0.7237 -0.0959
N -3.6771 -2.6182 -0.1849
H 3.7906 -0.4249 1.1100
C 0.4816 -0.8017 1.2709

Rotational constants (GHz): 0.762, 0.233, 0.223

NN[C@]1(Cl)COC[C@]23NCN[C@@]2(Cl)[C@]31C(=O)O, C8H12Cl2N4O3:

29
NN[C@]1(Cl)COC[C@]23NCN[C@@]2(Cl)[C@]31C(=O)O C8H12Cl2N4O3
C 1.2582 -1.1680 -0.0826
H -2.6205 -1.8759 0.6722
H -2.5175 -1.0080 2.0626
O -0.8268 -0.8016 -2.5927
C 0.9383 1.1638 -1.7223
C -0.8192 1.8268 -0.1323
H 1.6936 1.9513 -1.7864
H 3.5765 0.0186 1.0648
Cl -0.6338 0.5441 2.3286
H -0.1506 2.3979 0.5056
N -2.4189 0.0582 0.3774
C -0.1085 -0.5024 -0.2489
N -2.9230 -1.0284 1.1310
O -0.3534 1.7639 -1.4724
H -3.0121 0.8581 0.5420
C 2.5332 0.0820 1.3856
C -0.8299 -1.1289 -1.4411
O -1.4730 -2.2431 -1.0221
N 1.8806 -1.2047 1.1975
Cl 1.6519 -2.5267 -1.1303
C -1.0510 0.4161 0.5295
N 1.7705 1.0240 0.5590
H 1.1771 -1.3458 1.9087
H 0.8543 0.6499 -2.6708
H -1.7807 2.3321 -0.2048
C 1.2082 0.2620 -0.5523
H 2.4950 0.3604 2.4366
H -1.8861 -2.6170 -1.8116
H 2.3676 1.7413 0.1696

Rotational constants (GHz): 0.504, 0.441, 0.377